Bond strengths, calculated (isolated molecules, 298.15 K, machine-learned potential, ±0.02 eV)

CC(O)(C#N)C#N:

| bond | radicals formed | bond dissociation enthalpy (eV) |
| --- | --- | --- |
| O-H | CC([O])(C#N)C#N + [H] | 4.816 |
| C-H | [CH2]C(O)(C#N)C#N + [H] | 4.589 |
| C-C | C[C](O)C#N + [C]#N | 4.198 |
| C-O | C[C](C#N)C#N + [OH] | 3.332 |
| C-C | [CH3] + N#C[C](O)C#N | 3.212 |

CC(O)(C#N)C(N)=O:

| bond | radicals formed | bond dissociation enthalpy (eV) |
| --- | --- | --- |
| N-H | CC(O)(C#N)C([NH])=O + [H] | 5.004 |
| O-H | CC([O])(C#N)C(N)=O + [H] | 4.713 |
| C-H | [CH2]C(O)(C#N)C(N)=O + [H] | 4.511 |
| C-N | CC(O)([C]=O)C#N + [NH2] | 4.503 |
| C-C | C[C](O)C(N)=O + [C]#N | 4.353 |
| C-O | C[C](C#N)C(N)=O + [OH] | 3.560 |
| C-C | C[C](O)C#N + N[C]=O | 3.197 |
| C-C | [CH3] + N#C[C](O)C(N)=O | 3.070 |

CC(O)(C#N)C1CC1:

| bond | radicals formed | bond dissociation enthalpy (eV) |
| --- | --- | --- |
| C-C | C[C](O)C1CC1 + [C]#N | 4.903 |
| C-H | CC(O)(C#N)C1[CH]C1 + [H] | 4.735 |
| O-H | CC([O])(C#N)C1CC1 + [H] | 4.707 |
| C-H | CC(O)(C#N)[C]1CC1 + [H] | 4.693 |
| C-H | [CH2]C(O)(C#N)C1CC1 + [H] | 4.527 |
| C-C | C[C](O)C#N + [CH]1CC1 | 3.789 |
| C-O | C[C](C#N)C1CC1 + [OH] | 3.625 |
| C-C | [CH3] + N#C[C](O)C1CC1 | 3.360 |

CC(O)(C#N)C1CCC1:

| bond | radicals formed | bond dissociation enthalpy (eV) |
| --- | --- | --- |
| C-C | C[C](O)C1CCC1 + [C]#N | 4.947 |
| O-H | CC([O])(C#N)C1CCC1 + [H] | 4.661 |
| C-H | [CH2]C(O)(C#N)C1CCC1 + [H] | 4.513 |
| C-H | CC(O)(C#N)C1C[CH]C1 + [H] | 4.382 |
| C-H | CC(O)(C#N)[C]1CCC1 + [H] | 4.362 |
| C-H | CC(O)(C#N)C1[CH]CC1 + [H] | 4.345 |
| C-O | C[C](C#N)C1CCC1 + [OH] | 3.705 |
| C-C | C[C](O)C#N + [CH]1CCC1 | 3.451 |
| C-C | [CH3] + N#C[C](O)C1CCC1 | 3.392 |

CC(O)(C#N)C1CO1:

| bond | radicals formed | bond dissociation enthalpy (eV) |
| --- | --- | --- |
| O-H | CC([O])(C#N)C1CO1 + [H] | 4.769 |
| C-C | C[C](O)C1CO1 + [C]#N | 4.746 |
| C-H | CC(O)(C#N)C1[CH]O1 + [H] | 4.565 |
| C-H | CC(O)(C#N)[C]1CO1 + [H] | 4.561 |
| C-H | [CH2]C(O)(C#N)C1CO1 + [H] | 4.528 |
| C-O | C[C](C#N)C1CO1 + [OH] | 3.678 |
| C-C | C[C](O)C#N + [CH]1CO1 | 3.630 |
| C-C | [CH3] + N#C[C](O)C1CO1 | 3.372 |

CC(O)(C#N)C=O:

| bond | radicals formed | bond dissociation enthalpy (eV) |
| --- | --- | --- |
| O-H | CC([O])(C#N)C=O + [H] | 4.751 |
| C-H | [CH2]C(O)(C#N)C=O + [H] | 4.490 |
| C-H | CC(O)([C]=O)C#N + [H] | 4.022 |
| C-C | C[C](O)C=O + [C]#N | 3.968 |
| C-O | C[C](C#N)C=O + [OH] | 3.428 |
| C-C | C[C](O)C#N + [CH]=O | 2.959 |
| C-C | [CH3] + N#C[C](O)C=O | 2.954 |

CC(O)(C#N)CC#N:

| bond | radicals formed | bond dissociation enthalpy (eV) |
| --- | --- | --- |
| C-C | [CH2]C(C)(O)C#N + [C]#N | 5.200 |
| C-C | C[C](O)CC#N + [C]#N | 4.803 |
| O-H | CC([O])(C#N)CC#N + [H] | 4.760 |
| C-H | [CH2]C(O)(C#N)CC#N + [H] | 4.519 |
| C-H | CC(O)(C#N)[CH]C#N + [H] | 4.166 |
| C-O | C[C](C#N)CC#N + [OH] | 3.734 |
| C-C | [CH3] + N#CC[C](O)C#N | 3.502 |
| C-C | C[C](O)C#N + [CH2]C#N | 2.958 |

CC(O)(C#N)CCO:

| bond | radicals formed | bond dissociation enthalpy (eV) |
| --- | --- | --- |
| C-C | C[C](O)CCO + [C]#N | 4.915 |
| O-H | CC([O])(C#N)CCO + [H] | 4.779 |
| O-H | CC(O)(C#N)CC[O] + [H] | 4.623 |
| C-H | [CH2]C(O)(C#N)CCO + [H] | 4.522 |
| C-H | CC(O)(C#N)[CH]CO + [H] | 4.402 |
| C-O | [CH2]CC(C)(O)C#N + [OH] | 4.182 |
| C-H | CC(O)(C#N)C[CH]O + [H] | 4.154 |
| C-C | [CH2]C(C)(O)C#N + [CH2]O | 3.969 |
| C-O | C[C](C#N)CCO + [OH] | 3.816 |
| C-C | C[C](O)C#N + [CH2]CO | 3.499 |
| C-C | [CH3] + N#C[C](O)CCO | 3.417 |